# Bond dissociation enthalpies of C=CC1=CCCC1 (calculated, gas phase, 298.15 K, machine-learned potential, ±0.019 eV)

{"bond": "C-C", "radicals_formed": "vinyl radical ([CH]=C) + [C]1=CCCC1", "bond_dissociation_enthalpy_ev": 5.212}
{"bond": "C-H", "radicals_formed": "[CH]=CC1=CCCC1 + hydrogen atom ([H])", "bond_dissociation_enthalpy_ev": 4.836}
{"bond": "C-H", "radicals_formed": "C=[C]C1=CCCC1 + hydrogen atom ([H])", "bond_dissociation_enthalpy_ev": 4.411}
{"bond": "C-H", "radicals_formed": "C=CC1=[C]CCC1 + hydrogen atom ([H])", "bond_dissociation_enthalpy_ev": 4.948}
{"bond": "C-H", "radicals_formed": "C=CC1=C[CH]CC1 + hydrogen atom ([H])", "bond_dissociation_enthalpy_ev": 3.413}
{"bond": "C-H", "radicals_formed": "C=CC1=CC[CH]C1 + hydrogen atom ([H])", "bond_dissociation_enthalpy_ev": 4.194}
{"bond": "C-H", "radicals_formed": "C=CC1=CCC[CH]1 + hydrogen atom ([H])", "bond_dissociation_enthalpy_ev": 3.782}